## Calculated bond dissociation enthalpies (isolated molecules, 298.15 K, some bonds left out, from a machine-learned potential, ±0.5 kcal/mol)

### N#Cc1cnccn1

bond,radicals formed,bond dissociation enthalpy (kcal/mol)
C-C,[C]#N + [c]1cnccn1,124.7
C-H,N#Cc1[c]nccn1 + [H],108.8
C-H,N#Cc1cn[c]cn1 + [H],108.5
C-H,N#Cc1cnc[c]n1 + [H],108.5

### NC(=O)c1cnc(C(=O)O)cn1

bond,radicals formed,bond dissociation enthalpy (kcal/mol)
N-H,[NH]C(=O)c1cnc(C(=O)O)cn1 + [H],117.8
O-H,NC(=O)c1cnc(C([O])=O)cn1 + [H],113.0
C-O,NC(=O)c1cnc([C]=O)cn1 + [OH],112.3
C-H,NC(=O)c1[c]nc(C(=O)O)cn1 + [H],111.7
C-H,NC(=O)c1cnc(C(=O)O)[c]n1 + [H],110.9
C-N,[NH2] + O=[C]c1cnc(C(=O)O)cn1,106.1
C-C,NC(=O)c1cn[c]cn1 + O=[C]O,100.8
C-C,N[C]=O + O=C(O)c1cn[c]cn1,99.5

### NC(=O)c1cnc(C2CC2)cn1

bond,radicals formed,bond dissociation enthalpy (kcal/mol)
N-H,[NH]C(=O)c1cnc(C2CC2)cn1 + [H],116.4
C-C,NC(=O)c1cn[c]cn1 + [CH]1CC1,112.4
C-H,NC(=O)c1cnc(C2[CH]C2)cn1 + [H],110.7
C-H,NC(=O)c1[c]nc(C2CC2)cn1 + [H],109.5
C-H,NC(=O)c1cnc(C2CC2)[c]n1 + [H],107.7
C-N,[NH2] + O=[C]c1cnc(C2CC2)cn1,104.3
C-H,NC(=O)c1cnc([C]2CC2)cn1 + [H],100.4
C-C,N[C]=O + [c]1cnc(C2CC2)cn1,100.0

### NC(=O)c1cnc(Cc2ccccc2)cn1

bond,radicals formed,bond dissociation enthalpy (kcal/mol)
C-H,NC(=O)c1cnc(Cc2cc[c]cc2)cn1 + [H],113.0
C-H,NC(=O)c1cnc(Cc2c[c]ccc2)cn1 + [H],112.7
C-H,NC(=O)c1cnc(Cc2[c]cccc2)cn1 + [H],112.5
C-H,NC(=O)c1[c]nc(Cc2ccccc2)cn1 + [H],109.7
C-H,NC(=O)c1cnc(Cc2ccccc2)[c]n1 + [H],107.8
C-N,[NH2] + O=[C]c1cnc(Cc2ccccc2)cn1,104.6
C-C,N[C]=O + [c]1cnc(Cc2ccccc2)cn1,99.5
C-C,[CH2]c1cnc(C(N)=O)cn1 + [c]1ccccc1,91.1
C-C,NC(=O)c1cn[c]cn1 + [CH2]c1ccccc1,88.5
C-H,NC(=O)c1cnc([CH]c2ccccc2)cn1 + [H],80.8

### NC(=O)c1cnc(Cl)cn1

bond,radicals formed,bond dissociation enthalpy (kcal/mol)
N-H,[NH]C(=O)c1cnc(Cl)cn1 + [H],117.1
C-H,NC(=O)c1[c]nc(Cl)cn1 + [H],110.8
C-H,NC(=O)c1cnc(Cl)[c]n1 + [H],109.4
C-N,[NH2] + O=[C]c1cnc(Cl)cn1,105.0
C-C,N[C]=O + Clc1cn[c]cn1,100.0
C-Cl,NC(=O)c1cn[c]cn1 + [Cl],92.4

### NC(=O)c1cnc(N)cn1

bond,radicals formed,bond dissociation enthalpy (kcal/mol)
N-H,[NH]C(=O)c1cnc(N)cn1 + [H],115.9
C-H,NC(=O)c1[c]nc(N)cn1 + [H],109.9
C-N,NC(=O)c1cn[c]cn1 + [NH2],106.7
C-H,NC(=O)c1cnc(N)[c]n1 + [H],106.4
C-N,[NH2] + Nc1cnc([C]=O)cn1,103.4
C-C,N[C]=O + Nc1cn[c]cn1,101.8
N-H,[NH]c1cnc(C(N)=O)cn1 + [H],95.8